# Conformers, computed (isolated molecules, atoms numbered as in the SMILES, hydrogens last, ±0.1 kcal/mol)

## CO[P@@H]Cc1ccc(OC)cc1

conformer: shape, relative energy (kcal/mol)
1: C1-O2-P3-C4 114°; O2-P3-C4-C5 -70°; P3-C4-C5-C6 -83°; C7-C8-O9-C10 -180°, 0.00
2: C1-O2-P3-C4 113°; O2-P3-C4-C5 -69°; P3-C4-C5-C6 94°; C7-C8-O9-C10 180°, 0.01
3: C1-O2-P3-C4 115°; O2-P3-C4-C5 -71°; P3-C4-C5-C6 -87°; C7-C8-O9-C10 -1°, 0.05
4: C1-O2-P3-C4 154°; O2-P3-C4-C5 162°; P3-C4-C5-C6 -93°; C7-C8-O9-C10 1°, 0.47
5: C1-O2-P3-C4 113°; O2-P3-C4-C5 161°; P3-C4-C5-C6 85°; C7-C8-O9-C10 1°, 0.55

## COc1ccccc1C#C[C@@](O)(CO)C(=O)c1cnoc1

1: C1-O2-C3-C4 3°; C10-C11-O12-H29 -116°; C10-C11-C13-O14 177°; C11-C13-O14-H32 56°; C10-C11-C15-O16 124°; hydrogen bond O12-H···O16 1.92 Å, 0.00
2: C1-O2-C3-C4 4°; C10-C11-O12-H29 -114°; C10-C11-C13-O14 178°; C11-C13-O14-H32 56°; C10-C11-C15-O16 122°; hydrogen bond O12-H···O16 1.93 Å, 0.41
3: C1-O2-C3-C4 0°; C10-C11-O12-H29 -128°; C10-C11-C13-O14 46°; C11-C13-O14-H32 -60°; C10-C11-C15-O16 132°; hydrogen bond O12-H···O16 1.91 Å, 0.66
4: C1-O2-C3-C4 3°; C10-C11-O12-H29 -129°; C10-C11-C13-O14 -68°; C11-C13-O14-H32 -49°; C10-C11-C15-O16 131°; hydrogen bond O12-H···O16 1.94 Å; hydrogen bond O14-H···O12 2.24 Å, 1.65
5: C1-O2-C3-C4 0°; C10-C11-O12-H29 76°; C10-C11-C13-O14 -62°; C11-C13-O14-H32 67°; C10-C11-C15-O16 -110°; hydrogen bond O12-H···O14 2.28 Å, 3.25